## Calculated enthalpies of isomers (gas phase, 298.15 K, from a machine-learned potential, ±1.2 kJ/mol)

### C13H23ClF2N3O2P

| isomer | relative enthalpy (kJ/mol) |
| --- | --- |
| C[P@]([C@@H](CO)NN)[C@]1(/C=N/OC(F)F)C[C@H]2CCC[C@@]2(Cl)C1 | 0 |
| C[P@]([C@H](CO)NN)[C@]1(/C=N/OC(F)F)C[C@H]2CCC[C@@]2(Cl)C1 | 4 |
| C[P@]([C@@H](CO)NN)[C@]1(/C=N/OC(F)F)C[C@@H]2CCC[C@@]2(Cl)C1 | 28 |
| C[P@]([C@H](CO)NN)[C@@]1(/C=N/OC(F)F)C[C@H]2CCC[C@]2(Cl)C1 | 35 |

### C7H17O2P

| isomer | relative enthalpy (kJ/mol) |
| --- | --- |
| CC(C)C(O)(O)CP(C)C | 0 |
| CC[C@](O)(CP(C)C)OC | 53 |
| CP(C)C[C@H](CO)CCO | 75 |
| CCC[C@](O)(OC)P(C)C | 87 |
| COC(C)(CP(C)C)OC | 105 |
| COC[C@H](CO)CP(C)C | 109 |
| CCCOCOCP(C)C | 120 |
| CCC(OC)(OC)P(C)C | 136 |

### C9H19N3O

| isomer | relative enthalpy (kJ/mol) |
| --- | --- |
| CC(=O)N[C@H]1CCC[C@H](N(C)C)N1 | 0 |
| CC(=O)N[C@H]1CCC[C@@H](N(C)C)N1 | 3 |

### C8H10FN3O3S

| isomer | relative enthalpy (kJ/mol) |
| --- | --- |
| CO[C@]1(F)c2cncnc2C[C@H]1S(N)(=O)=O | 0 |
| CO[C@]1(F)c2cncnc2C[C@@H]1S(N)(=O)=O | 1 |

### C3H7FOS

| isomer | relative enthalpy (kJ/mol) |
| --- | --- |
| O[C@H](CF)CS | 0 |
| CO[C@H](F)CS | 8 |
| COC[C@H](F)S | 51 |
| C[C@H](F)[S@@](C)=O | 59 |
| C[S@](=O)CCF | 66 |

### C11H11FO

| isomer | relative enthalpy (kJ/mol) |
| --- | --- |
| C=C[C@H](F)O/C=C\c1ccccc1 | 0 |
| C=C[C@H](F)O/C=C/c1ccccc1 | 3 |